**Calculated electron affinities of radicals (gas phase, 298.15 K, machine-learned potential, ±2 kJ/mol)**

{"radical": "C=C(C)C[C](C#N)Cc1ccccc1", "anion": "C=C(C)C[C-](C#N)Cc1ccccc1", "electron_affinity_kj_per_mol": 155.4}